# Bond dissociation enthalpies, computed (isolated molecules, 298.15 K, ±0.6 kcal/mol)

## O=S(=O)(CCc1ccccc1)NCCO

bond: radicals formed, bond dissociation enthalpy (kcal/mol)
- N-S: O=[S](=O)CCc1ccccc1 + [NH]CCO, 75.3
- C-S: O=[S](=O)NCCO + [CH2]Cc1ccccc1, 76.7
- C-C: [CH2]S(=O)(=O)NCCO + [CH2]c1ccccc1 (benzyl radical), 82.0
- C-C: [CH2]NS(=O)(=O)CCc1ccccc1 + [CH2]O, 83.0
- C-H: O=S(=O)(C[CH]c1ccccc1)NCCO + [H] (hydrogen atom), 87.7
- C-N: [NH]S(=O)(=O)CCc1ccccc1 + [CH2]CO, 91.7
- C-H: O=S(=O)(CCc1ccccc1)NC[CH]O + [H] (hydrogen atom), 93.6
- C-H: O=S(=O)(CCc1ccccc1)N[CH]CO + [H] (hydrogen atom), 94.4
- C-O: [CH2]CNS(=O)(=O)CCc1ccccc1 + [OH] (hydroxyl radical), 95.6
- C-H: O=S(=O)([CH]Cc1ccccc1)NCCO + [H] (hydrogen atom), 99.8
- N-H: O=S(=O)(CCc1ccccc1)[N]CCO + [H] (hydrogen atom), 102.0
- C-C: [CH2]CS(=O)(=O)NCCO + [c]1ccccc1 (phenyl radical), 104.1
- O-H: [O]CCNS(=O)(=O)CCc1ccccc1 + [H] (hydrogen atom), 105.8
- C-H: O=S(=O)(CCc1c[c]ccc1)NCCO + [H] (hydrogen atom), 112.6
- C-H: O=S(=O)(CCc1[c]cccc1)NCCO + [H] (hydrogen atom), 113.1
- C-H: O=S(=O)(CCc1cc[c]cc1)NCCO + [H] (hydrogen atom), 113.1

## C#CN1CCC(C=O)CC1=O

- C-C: C#CN1CC[CH]CC1=O + [CH]=O (formyl radical), 81.0
- C-H: C#CN1CC[C](C=O)CC1=O + [H] (hydrogen atom), 87.0
- C-H: C#CN1CCC([C]=O)CC1=O + [H] (hydrogen atom), 89.8
- C-H: C#CN1CCC(C=O)[CH]C1=O + [H] (hydrogen atom), 93.3
- C-H: C#CN1[CH]CC(C=O)CC1=O + [H] (hydrogen atom), 93.4
- C-H: C#CN1C[CH]C(C=O)CC1=O + [H] (hydrogen atom), 100.0
- C-N: [C]#C + O=CC1CC[N]C(=O)C1, 121.6
- C-H: [C]#CN1CCC(C=O)CC1=O + [H] (hydrogen atom), 124.1

## O=C(CCCl)C(O)CCl

- C-C: O=C([CH]O)CCCl + [CH2]Cl, 69.4
- C-H: O=C(CCCl)[C](O)CCl + [H] (hydrogen atom), 79.4
- C-C: O=[C]CCCl + O[CH]CCl, 79.5
- C-C: [CH2]C(=O)C(O)CCl + [CH2]Cl, 82.4
- C-Cl: [CH2]CC(=O)C(O)CCl + [Cl] (chlorine atom), 84.2
- C-Cl: [CH2]C(O)C(=O)CCCl + [Cl] (chlorine atom), 84.3
- C-C: O=[C]C(O)CCl + [CH2]CCl, 85.8
- C-O: O=C([CH]CCl)CCCl + [OH] (hydroxyl radical), 89.4
- C-H: O=C([CH]CCl)C(O)CCl + [H] (hydrogen atom), 93.2
- C-H: O=C(C[CH]Cl)C(O)CCl + [H] (hydrogen atom), 98.0
- C-H: O=C(CCCl)C(O)[CH]Cl + [H] (hydrogen atom), 98.2
- O-H: [O]C(CCl)C(=O)CCCl + [H] (hydrogen atom), 108.3

## COC(=O)COC(=O)c1cccc(S(C)(=O)=O)c1

- C-S: COC(=O)COC(=O)c1cccc([S](=O)=O)c1 + [CH3] (methyl radical), 71.9
- C-S: COC(=O)COC(=O)c1c[c]ccc1 + C[S](=O)=O, 82.4
- C-O: [CH2]C(=O)OC + CS(=O)(=O)c1cccc(C([O])=O)c1, 84.2
- C-O: [CH3] (methyl radical) + CS(=O)(=O)c1cccc(C(=O)OCC([O])=O)c1, 89.8
- C-C: CO[C]=O + [CH2]OC(=O)c1cccc(S(C)(=O)=O)c1, 90.7
- C-H: COC(=O)[CH]OC(=O)c1cccc(S(C)(=O)=O)c1 + [H] (hydrogen atom), 93.0
- C-H: [CH2]OC(=O)COC(=O)c1cccc(S(C)(=O)=O)c1 + [H] (hydrogen atom), 99.7
- C-O: C[O] (methoxy radical) + CS(=O)(=O)c1cccc(C(=O)OC[C]=O)c1, 100.4
- C-O: COC(=O)C[O] + CS(=O)(=O)c1cccc([C]=O)c1, 102.8
- C-H: [CH2]S(=O)(=O)c1cccc(C(=O)OCC(=O)OC)c1 + [H] (hydrogen atom), 104.0
- C-C: COC(=O)CO[C]=O + CS(=O)(=O)c1c[c]ccc1, 108.7
- C-H: COC(=O)COC(=O)c1c[c]cc(S(C)(=O)=O)c1 + [H] (hydrogen atom), 113.5
- C-H: COC(=O)COC(=O)c1[c]ccc(S(C)(=O)=O)c1 + [H] (hydrogen atom), 114.2
- C-H: COC(=O)COC(=O)c1cc[c]c(S(C)(=O)=O)c1 + [H] (hydrogen atom), 114.3
- C-H: COC(=O)COC(=O)c1[c]c(S(C)(=O)=O)ccc1 + [H] (hydrogen atom), 115.0

## CC(=O)C1CC(=O)N(CO)C1

- C-C: C[C]=O (acetyl radical) + O=C1C[CH]CN1CO, 80.6
- C-C: [CH3] (methyl radical) + O=[C]C1CC(=O)N(CO)C1, 85.1
- C-H: CC(=O)[C]1CC(=O)N(CO)C1 + [H] (hydrogen atom), 88.2
- C-O: [CH2]N1CC(C(C)=O)CC1=O + [OH] (hydroxyl radical), 90.9
- C-H: CC(=O)C1[CH]N(CO)C(=O)C1 + [H] (hydrogen atom), 92.5
- C-H: CC(=O)C1[CH]C(=O)N(CO)C1 + [H] (hydrogen atom), 94.7
- C-H: CC(=O)C1CC(=O)N([CH]O)C1 + [H] (hydrogen atom), 95.0
- C-N: CC(=O)C1C[N]C(=O)C1 + [CH2]O, 95.7
- C-H: [CH2]C(=O)C1CC(=O)N(CO)C1 + [H] (hydrogen atom), 96.3
- O-H: CC(=O)C1CC(=O)N(C[O])C1 + [H] (hydrogen atom), 106.9

## NCCC=Cc1cccc(Cc2ccccc2)c1

- C-C: [CH2]N + [CH2]C=Cc1cccc(Cc2ccccc2)c1, 63.9
- C-H: NC[CH]C=Cc1cccc(Cc2ccccc2)c1 + [H] (hydrogen atom), 82.6
- C-H: NCCC=Cc1cccc([CH]c2ccccc2)c1 + [H] (hydrogen atom), 83.1
- C-N: [NH2] (amino radical) + [CH2]CC=Cc1cccc(Cc2ccccc2)c1, 86.7
- C-C: NCCC=Cc1c[c]ccc1 + [CH2]c1ccccc1 (benzyl radical), 90.8
- C-C: [CH2]c1cccc(C=CCCN)c1 + [c]1ccccc1 (phenyl radical), 91.0
- C-H: N[CH]CC=Cc1cccc(Cc2ccccc2)c1 + [H] (hydrogen atom), 92.9
- N-H: [NH]CCC=Cc1cccc(Cc2ccccc2)c1 + [H] (hydrogen atom), 100.4
- C-C: [CH2]CN + [CH]=Cc1cccc(Cc2ccccc2)c1, 102.2
- C-H: NCCC=[C]c1cccc(Cc2ccccc2)c1 + [H] (hydrogen atom), 104.9
- C-H: NCC[C]=Cc1cccc(Cc2ccccc2)c1 + [H] (hydrogen atom), 107.5
- C-H: NCCC=Cc1[c]c(Cc2ccccc2)ccc1 + [H] (hydrogen atom), 111.0
- C-H: NCCC=Cc1cccc(Cc2c[c]ccc2)c1 + [H] (hydrogen atom), 112.4
- C-H: NCCC=Cc1c[c]cc(Cc2ccccc2)c1 + [H] (hydrogen atom), 112.5
- C-H: NCCC=Cc1cccc(Cc2[c]cccc2)c1 + [H] (hydrogen atom), 112.8
- C-H: NCCC=Cc1cccc(Cc2cc[c]cc2)c1 + [H] (hydrogen atom), 112.9
- C-H: NCCC=Cc1cc[c]c(Cc2ccccc2)c1 + [H] (hydrogen atom), 113.0
- C-H: NCCC=Cc1[c]ccc(Cc2ccccc2)c1 + [H] (hydrogen atom), 113.2
- C-C: [CH]=CCCN + [c]1cccc(Cc2ccccc2)c1, 116.9